Reaction enthalpies from bond strengths (calculated, gas phase, 298.15 K, bond dissociation enthalpies in kJ/mol, ±2 kJ/mol):

NCC1C(=O)NC(=O)C1CCO + hydrogen chloride, Cl -> NCC1C(=O)NC(=O)C1CCl + methanol, CO; broken C-C in NCC1C(=O)NC(=O)C1CCO 370.3, Cl-H in hydrogen chloride, Cl 431.1; formed C-Cl in NCC1C(=O)NC(=O)C1CCl 355.4, C-H in methanol, CO 401.6; ΔH 801.4 - 757.0 = 44.4 kJ/mol

NCC1CC(=O)NC1=O + hydrogen chloride, Cl -> NC(Cl)C1CC(=O)NC1=O + hydrogen, [H][H]; broken C-H in NCC1CC(=O)NC1=O 382.5, Cl-H in hydrogen chloride, Cl 431.1; formed C-Cl in NC(Cl)C1CC(=O)NC1=O 340.4, H-H in hydrogen, [H][H] 435.4; ΔH 813.6 - 775.8 = 37.8 kJ/mol

Nc1ccc(C2C(=O)NC(=O)C2C(F)F)cc1 + methane, C -> Cc1ccc(C2C(=O)NC(=O)C2C(F)F)cc1 + ammonia, N; broken C-N in Nc1ccc(C2C(=O)NC(=O)C2C(F)F)cc1 438.6, C-H in methane, C 438.0; formed C-C in Cc1ccc(C2C(=O)NC(=O)C2C(F)F)cc1 434.2, N-H in ammonia, N 448.6; ΔH 876.6 - 882.8 = -6.2 kJ/mol

Nc1ccc(C2CC(=O)NC2=O)cc1 + hydrogen sulfide, S -> Nc1ccc(C2C(=O)NC(=O)C2S)cc1 + hydrogen, [H][H]; broken C-H in Nc1ccc(C2CC(=O)NC2=O)cc1 395.9, S-H in hydrogen sulfide, S 380.5; formed C-S in Nc1ccc(C2C(=O)NC(=O)C2S)cc1 282.6, H-H in hydrogen, [H][H] 435.4; ΔH 776.4 - 718.0 = 58.4 kJ/mol